Calculated geometry (isolated molecules, Å, at the energy minimum)

C=C(C)c1cc(C=O)[nH]n1, C7H8N2O

Rotational constants (GHz): 4.270, 0.723, 0.621

18
C7H8N2O
C -1.3419 1.4902 0.3010
C 1.4782 -2.2342 0.4788
H 2.4378 -1.6526 -1.9930
C -2.2196 2.6527 0.2502
O -2.9602 2.9557 1.1622
C -0.4330 0.9770 -0.6011
N -0.4471 -0.3314 1.2453
H -2.1704 3.2464 -0.6746
H 2.2417 -2.8647 0.0299
H -1.8588 0.7748 2.2163
N -1.3105 0.6744 1.3805
H 1.4232 -0.1429 -2.3040
C 1.1193 -1.1085 -0.4434
C 0.1040 -0.1645 0.0347
H 0.6012 -2.8399 0.7042
H 1.8451 -1.8497 1.4298
C 1.6881 -0.9574 -1.6450
H -0.1972 1.3745 -1.5718

C=C(C)c1cc(NC(C)=O)[nH]n1, C8H11N3O

Rotational constants (GHz): 3.248, 0.427, 0.379

23
C8H11N3O
N -0.3598 0.5306 1.0919
C 0.8568 0.9483 -0.6010
H -1.2912 -2.3991 -0.0406
H 2.8619 3.5376 -1.6655
C 0.2922 -0.3327 -0.8192
H 1.8906 0.2477 -2.9826
H -3.7984 -2.8271 2.1265
O -2.0144 -0.9099 2.6336
C 2.1989 1.2200 -2.6255
H -2.3641 -3.6067 2.7785
N 0.4546 1.4619 0.5612
N -1.2687 -1.6508 0.6272
C -0.4793 -0.5516 0.2973
H -2.7001 -3.7010 1.0397
H 1.3255 3.6966 -0.7916
C 1.7705 1.7113 -1.4568
C 2.1933 3.0587 -0.9538
H -0.8122 0.6467 1.9827
H 0.4258 -0.9931 -1.6569
H 2.6977 2.9683 0.0073
H 2.8720 1.7884 -3.2510
C -1.9933 -1.7778 1.7779
C -2.7583 -3.0664 1.9207

C=C(C)c1cc(Oc2ccccc2)[nH]n1, C12H12N2O

Rotational constants (GHz): 1.414, 0.305, 0.272

27
C12H12N2O
C 0.9725 -0.2156 -1.8130
H -2.1884 -0.2633 4.8554
H 0.4864 -0.6591 0.3477
C -2.1689 0.0970 1.4841
C -2.4540 -0.4421 2.7328
C -1.1863 1.3091 3.7939
H 1.5174 -1.1799 -4.3865
C 0.3851 -0.0475 -0.5290
H 3.0264 -1.9940 -3.9284
N 0.6145 0.7555 -2.6496
C -0.3524 1.1010 -0.6584
C 1.8779 -1.2708 -2.2770
H 2.9261 -3.0382 -1.8170
H -3.0647 -1.3305 2.8031
C 2.3580 -1.1686 -3.6938
O -1.1172 1.8297 0.1827
C -1.9639 0.1609 3.8876
C -0.8890 1.8548 2.5490
H -0.2832 2.7435 2.4499
H 1.9071 -2.3354 -0.4463
H -0.6037 2.3748 -2.3223
N -0.2037 1.5481 -1.9206
C -1.3839 1.2391 1.4117
H -2.5422 -0.3556 0.5769
H -0.8055 1.7809 4.6882
C 2.2549 -2.2672 -1.4672
H 2.8807 -0.2267 -3.8540

C=C(C)c1cc(P(C)C)n[nH]1, C8H13N2P

Rotational constants (GHz): 2.478, 0.463, 0.434

24
C8H13N2P
P -0.5751 1.0106 -2.4580
C -0.1326 -0.4097 -3.5374
C 0.7285 -1.0477 3.5061
C -1.6885 -0.6600 3.0901
H 0.7777 2.4664 -3.8388
H -0.2492 -0.1107 -4.5790
H -1.8612 0.4834 0.4299
C -0.2519 -0.7067 2.6606
H 1.7699 -1.0578 3.2147
H -0.8117 -1.2384 -3.3433
H 0.8463 2.9536 -2.1431
H -2.2972 -1.3220 2.4742
N 1.1990 -0.1121 -0.6349
H -2.0905 0.3477 2.9807
C -0.0411 0.3376 -0.8525
H 0.8917 -0.7365 -3.3628
H -1.7875 -0.9596 4.1303
C 0.8612 2.0981 -2.8164
H 2.0318 -0.9220 1.0242
H 0.5070 -1.3163 4.5285
C -0.8294 0.2038 0.3111
C 0.0033 -0.3500 1.2668
H 1.8017 1.5627 -2.6951
N 1.1979 -0.5145 0.6440